Calculated vibrations (gas phase, harmonic):

CN1CCC[C@@H](SC[C@@H]2COC[C@H](NO)C2)[C@H]1B(O)O, C12H25BN2O4S

Frequencies (harmonic, cm-1): 29, 40, 58, 71, 94, 100, 126, 135, 147, 164, 173, 194, 227, 252, 255, 259, 271, 288, 311, 319, 341, 361, 390, 391, 436, 451, 459, 462, 465, 506, 533, 545, 577, 609, 622, 651, 671, 710, 757, 815, 826, 839, 883, 897, 899, 901, 906, 954, 961, 975, 989, 995, 1030, 1042, 1052, 1058, 1066, 1088, 1100, 1104, 1126, 1130, 1139, 1143, 1158, 1164, 1198, 1202, 1207, 1208, 1222, 1232, 1253, 1264, 1293, 1297, 1308, 1321, 1326, 1328, 1331, 1336, 1361, 1369, 1372, 1381, 1392, 1395, 1400, 1413, 1422, 1428, 1448, 1466, 1466, 1482, 1492, 1494, 1498, 1502, 1508, 1509, 1517, 1523, 2889, 2906, 2950, 2968, 2989, 3007, 3012, 3015, 3031, 3044, 3053, 3068, 3071, 3077, 3082, 3083, 3086, 3095, 3126, 3134, 3136, 3471, 3794, 3796, 3838
Zero-point energy: 245.3 kcal/mol
Entropy at 298.15 K (vibrations below 60 cm^-1 counted as 60): 612.7 J/(mol K)
Rotational constants (GHz): 0.657, 0.159, 0.145

CN1CCC[C@@H](SC[C@H]2COC[C@@H](NO)C2)[C@@H]1B(O)O, C12H25BN2O4S

Frequencies (harmonic, cm-1): 20, 27, 36, 66, 91, 98, 115, 138, 149, 172, 185, 205, 212, 220, 238, 261, 294, 303, 310, 325, 344, 360, 389, 390, 420, 423, 472, 476, 491, 499, 510, 552, 572, 610, 619, 699, 706, 748, 789, 811, 827, 841, 885, 889, 893, 894, 910, 947, 959, 979, 987, 991, 1028, 1033, 1050, 1067, 1071, 1088, 1092, 1101, 1110, 1125, 1130, 1147, 1161, 1183, 1188, 1201, 1215, 1222, 1228, 1239, 1247, 1266, 1291, 1299, 1307, 1318, 1329, 1336, 1339, 1343, 1364, 1367, 1372, 1377, 1391, 1394, 1400, 1401, 1420, 1428, 1458, 1461, 1468, 1486, 1487, 1498, 1500, 1501, 1503, 1507, 1516, 1528, 2958, 2986, 2988, 2993, 3002, 3013, 3024, 3027, 3028, 3037, 3049, 3066, 3075, 3078, 3082, 3084, 3090, 3094, 3097, 3100, 3120, 3467, 3695, 3765, 3835
Zero-point energy: 245.4 kcal/mol
Entropy at 298.15 K (vibrations below 60 cm^-1 counted as 60): 613.1 J/(mol K)
Rotational constants (GHz): 0.423, 0.201, 0.184

O=S(=O)(O)Oc1cccc(CC2CC2)c1, C10H12O4S

Frequencies (harmonic, cm-1): 22, 26, 47, 74, 91, 108, 227, 241, 252, 274, 306, 328, 366, 392, 450, 467, 475, 534, 560, 578, 608, 670, 706, 739, 775, 806, 813, 838, 852, 883, 891, 912, 928, 950, 986, 994, 1006, 1022, 1051, 1078, 1096, 1130, 1141, 1163, 1172, 1179, 1200, 1225, 1237, 1256, 1266, 1317, 1335, 1340, 1417, 1473, 1478, 1483, 1491, 1518, 1524, 1634, 1658, 3036, 3083, 3143, 3148, 3157, 3178, 3200, 3210, 3219, 3229, 3242, 3793
Zero-point energy: 132.5 kcal/mol
Entropy at 298.15 K (vibrations below 60 cm^-1 counted as 60): 497.6 J/(mol K)
Rotational constants (GHz): 0.898, 0.342, 0.273